## Geometry (calculated, gas phase, Å, at the energy minimum)

19
C5H10O3S
O 2.276 -1.243 -1.846
C -0.125 2.007 -0.099
H -2.636 1.434 1.905
H 0.400 2.606 0.652
S 0.852 -1.645 -1.803
C 0.739 -3.038 -0.677
H 1.229 -2.757 0.252
O 0.583 -0.303 0.579
H -0.172 2.593 -1.020
H -0.963 0.874 2.133
H -1.081 -0.556 -0.733
C 0.666 0.761 -0.386
O -1.445 1.741 0.305
H 1.251 -3.869 -1.153
C 0.002 -0.496 -0.702
C -1.591 1.659 1.713
H -1.340 2.615 2.180
H -0.310 -3.284 -0.515
H 1.666 0.900 -0.784

Structure: COC[C@H]1O[C@@H]1[S@](C)=O